Conformers of Cc1ccnc2cc(Oc3ncn[nH]3)c(C(C)(C)C)cc12 (computed, isolated molecules, atoms numbered as in the SMILES, hydrogens last, from a machine-learned potential, ±0.4 kJ/mol)

conformer,shape,energy above the lowest (kJ/mol)
1,C7-C8-O9-C10 -60°; C8-O9-C10-N11 -16°; C8-C15-C16-C17 -179°,0.00
2,C7-C8-O9-C10 -66°; C8-O9-C10-N11 179°; C8-C15-C16-C17 -61°,2.32
3,C7-C8-O9-C10 -89°; C8-O9-C10-N11 -11°; C8-C15-C16-C17 -97°,10.65